Calculated isomers (isolated molecules, 298.15 K)

C12H15NO (±0.2 kcal/mol):

isomer: relative enthalpy (kcal/mol)
- CN(C)CC(=O)/C=C\c1ccccc1: 4.9
- CN(C)CC(=O)/C=C/c1ccccc1: 0.0

C11H12N2O3 (±0.3 kcal/mol):

- N#Cc1ccc(C[C@@H](O)[C@@H](O)C(N)=O)cc1: 0.0
- N#Cc1ccc(C[C@@H](O)[C@H](O)C(N)=O)cc1: 0.5

C12H14O2S (±0.2 kcal/mol):

- CSC/C=C/c1cccc(OC(C)=O)c1: 0.0
- CSC/C=C\c1cccc(OC(C)=O)c1: 0.2

C10H12ClNO2 (±0.6 kcal/mol):

- CO/C(COc1ccccc1)=N/CCl: 43.2
- O=C(O)CCC[C@@H](Cl)c1ccncc1: 3.3
- NC(=O)CC[C@@H](Cl)Oc1ccccc1: 6.3
- O=[N+]([O-])CC[C@@H](Cl)Cc1ccccc1: 71.7
- Nc1ccc(CC[C@@H](Cl)C(=O)O)cc1: 0.0
- C[C@@H](Cc1ccncc1)OC(=O)CCl: 13.7
- O=C(Cc1ccc(Cl)cc1)NCCO: 8.2
- Cc1ccc([C@@H](Cl)CC[N+](=O)[O-])cc1: 70.7
- O=[N+]([O-])[C@@H](Cl)CCCc1ccccc1: 77.1
- Nc1ccc(COC(=O)CCCl)cc1: 6.9
- COCC(=O)NCc1ccc(Cl)cc1: 19.8
- O=C(CCCl)NCOc1ccccc1: 13.5